Bonds broken and formed (computed, isolated molecules, 298.15 K, bond dissociation enthalpies in kJ/mol, ±2 kJ/mol)

CC(C)CSCC(F)(F)F + hydrogen bromide, Br -> CC(C)CBr + FC(F)(F)CS: ΔH 10.3 kJ/mol
  broken: C-S in CC(C)CSCC(F)(F)F 313.5, Br-H in hydrogen bromide, Br 364.7
  formed: C-Br in CC(C)CBr 300.2, S-H in FC(F)(F)CS 367.7

CS(=O)(=O)C(Cc1ccc(C#N)cc1)=NO + hydrogen peroxide, OO -> N#Cc1ccc(O)cc1 + CS(=O)(=O)C(CO)=NO: ΔH -213.8 kJ/mol
  broken: C-C in CS(=O)(=O)C(Cc1ccc(C#N)cc1)=NO 390.0, O-O in hydrogen peroxide, OO 209.5
  formed: C-O in N#Cc1ccc(O)cc1 470.7, C-O in CS(=O)(=O)C(CO)=NO 342.6

C(=CCC1CC1)Cc1ccccc1 + hydrogen sulfide, S -> mercaptocyclopropane, SC1CC1 + CC=CCc1ccccc1: ΔH 17.5 kJ/mol
  broken: C-C in C(=CCC1CC1)Cc1ccccc1 351.8, S-H in hydrogen sulfide, S 380.5
  formed: C-S in mercaptocyclopropane, SC1CC1 349.3, C-H in CC=CCc1ccccc1 365.5

O=CC1CC(CO)OC1=O + hydrogen chloride, Cl -> OCCl + O=CC1CCOC1=O: ΔH 42.6 kJ/mol
  broken: C-C in O=CC1CC(CO)OC1=O 368.2, Cl-H in hydrogen chloride, Cl 431.1
  formed: C-Cl in OCCl 348.1, C-H in O=CC1CCOC1=O 408.6

C=CC1CCC(CN)CC1 + methane, C -> ethylamine, CCN + vinylcyclohexane, C=CC1CCCCC1: ΔH 19.3 kJ/mol
  broken: C-C in C=CC1CCC(CN)CC1 340.9, C-H in methane, C 438.0
  formed: C-C in ethylamine, CCN 345.1, C-H in vinylcyclohexane, C=CC1CCCCC1 414.5